## Conformers, computed (gas phase, atoms numbered as in the SMILES, hydrogens last, ±0.1 kcal/mol)

### Cc1ccc([C@H]2C=CCC[C@@H]2[Si](C)(C)C)cc1

conformer: shape | ΔE (kcal/mol)
1: C4-C5-C6-C7 117°; C10-C11-Si12-C13 159° | 0.00
2: C4-C5-C6-C7 -62°; C10-C11-Si12-C13 158° | 0.05
3: C4-C5-C6-C7 -31°; C10-C11-Si12-C13 158° | 1.07
4: C4-C5-C6-C7 151°; C10-C11-Si12-C13 158° | 1.09

### Cc1ccc([C@H]2CCC=C[C@H]2C(N)=O)cc1

1: C4-C5-C6-C7 -34°; C10-C11-C12-N13 -131°; C11-C12-N13-H30 -167° | 0.00
2: C4-C5-C6-C7 80°; C10-C11-C12-N13 167°; C11-C12-N13-H30 -173° | 1.10
3: C4-C5-C6-C7 81°; C10-C11-C12-N13 166°; C11-C12-N13-H30 -173° | 1.11

### Cc1ccc([C@H]2CCC=C[C@@H]2C(N)=O)cc1

1: C4-C5-C6-C7 -60°; C10-C11-C12-N13 148°; C11-C12-N13-H30 19° | 0.00
2: C4-C5-C6-C7 -53°; C10-C11-C12-N13 139°; C11-C12-N13-H30 20° | 0.02
3: C4-C5-C6-C7 -56°; C10-C11-C12-N13 145°; C11-C12-N13-H30 167° | 0.02
4: C4-C5-C6-C7 -105°; C10-C11-C12-N13 -8°; C11-C12-N13-H30 -8° | 0.83
5: C4-C5-C6-C7 122°; C10-C11-C12-N13 -55°; C11-C12-N13-H30 18° | 1.40

### Cc1ccc([C@H]2CCC=C[C@@H]2CC#N)cc1

1: C4-C5-C6-C7 -58°; C10-C11-C12-C13 -65° | 0.00
2: C4-C5-C6-C7 -62°; C10-C11-C12-C13 61° | 0.37
3: C4-C5-C6-C7 -96°; C10-C11-C12-C13 173° | 2.17
4: C4-C5-C6-C7 80°; C10-C11-C12-C13 55° | 2.42
5: C4-C5-C6-C7 118°; C10-C11-C12-C13 164° | 2.43

### Cc1ccc([C@H]2CCC=C[C@H]2CCO)cc1

1: C4-C5-C6-C7 161°; C10-C11-C12-C13 -62°; C11-C12-C13-O14 -59°; C12-C13-O14-H34 -60° | 0.00
2: C4-C5-C6-C7 -21°; C10-C11-C12-C13 -52°; C11-C12-C13-O14 -56°; C12-C13-O14-H34 -178° | 0.09
3: C4-C5-C6-C7 156°; C10-C11-C12-C13 -145°; C11-C12-C13-O14 63°; C12-C13-O14-H34 -173° | 0.41
4: C4-C5-C6-C7 -23°; C10-C11-C12-C13 -54°; C11-C12-C13-O14 -60°; C12-C13-O14-H34 65° | 0.77
5: C4-C5-C6-C7 -83°; C10-C11-C12-C13 -177°; C11-C12-C13-O14 61°; C12-C13-O14-H34 -72° | 0.79

### Cc1ccc([C@H]2CCC=C[C@@H]2N(C)C)cc1

1: C4-C5-C6-C7 -65°; C10-C11-N12-C13 158° | 0.00
2: C4-C5-C6-C7 -55°; C10-C11-N12-C13 -50° | 0.54
3: C4-C5-C6-C7 121°; C10-C11-N12-C13 74° | 0.55
4: C4-C5-C6-C7 -87°; C10-C11-N12-C13 -70° | 0.74
5: C4-C5-C6-C7 -88°; C10-C11-N12-C13 65° | 2.23